**Computed geometry and vibrations (gas phase, Å, at the energy minimum)**

C=C(C)C(=N)Cc1ccc(C(F)(F)F)cc1, C12H12F3N:

Vibrational wavenumbers, cm⁻¹: 6, 30, 37, 42, 74, 122, 180, 189, 197, 248, 326, 329, 337, 374, 407, 414, 419, 470, 510, 570, 574, 585, 606, 646, 650, 709, 741, 766, 806, 838, 858, 886, 903, 931, 940, 978, 991, 996, 1012, 1039, 1057, 1074, 1092, 1127, 1179, 1198, 1206, 1212, 1238, 1265, 1324, 1337, 1351, 1359, 1411, 1437, 1449, 1449, 1478, 1482, 1499, 1562, 1630, 1652, 1670, 1688, 3045, 3051, 3090, 3122, 3138, 3158, 3181, 3183, 3210, 3213, 3245, 3446
Zero-point energy: 5.905 eV
Entropy at 298.15 K (vibrations below 60 cm^-1 counted as 60): 515.4 J/(mol K)
Rotational constants (GHz): 1.698, 0.193, 0.191

28
C=C(C)C(=N)Cc1ccc(C(F)(F)F)cc1 C12H12F3N
H 1.2282 1.8823 -0.7120
H 2.3995 -2.1011 1.9639
C 0.8246 -0.7930 1.3162
C -3.1621 0.4608 -0.8017
H -3.2086 1.9159 0.7476
C -1.7394 0.0816 -0.6250
C 0.4803 0.3328 0.5674
H -0.2834 -0.9899 -1.1954
C 2.1414 -1.2273 1.3836
H 3.5756 1.1194 -0.5974
F 4.6653 -2.2982 0.9410
C 4.5592 -0.9716 0.8097
C -3.7401 1.3938 -0.0338
H -4.7787 1.6562 -0.1774
C -0.9486 0.7795 0.4741
C 2.8047 0.5871 -0.0601
H 0.0542 -1.3339 1.8497
C -3.9169 -0.2530 -1.8820
H -3.4365 -0.1042 -2.8473
C 3.1299 -0.5340 0.6937
H -1.4553 0.6026 1.4248
C 1.4836 1.0124 -0.1216
N -1.2645 -0.8104 -1.4068
F 5.1559 -0.4282 1.8815
H -0.9882 1.8555 0.2959
F 5.2814 -0.6159 -0.2572
H -4.9421 0.1072 -1.9293
H -3.9196 -1.3266 -1.7020

C=C(C)C(=N)Cc1ccc(F)cc1, C11H12FN:

Vibrational wavenumbers, cm⁻¹: 28, 41, 61, 76, 183, 187, 220, 309, 332, 336, 385, 421, 425, 456, 509, 528, 570, 592, 646, 709, 720, 771, 808, 832, 853, 880, 904, 930, 941, 960, 977, 994, 1013, 1036, 1058, 1074, 1112, 1178, 1202, 1237, 1266, 1269, 1320, 1325, 1341, 1411, 1439, 1449, 1450, 1478, 1481, 1499, 1555, 1644, 1652, 1662, 1688, 3044, 3052, 3088, 3123, 3138, 3157, 3181, 3182, 3216, 3217, 3244, 3441
Zero-point energy: 5.549 eV
Entropy at 298.15 K (vibrations below 60 cm^-1 counted as 60): 459.0 J/(mol K)
Rotational constants (GHz): 2.487, 0.334, 0.328

25
C=C(C)C(=N)Cc1ccc(F)cc1 C11H12FN
N -0.9782 1.4036 0.3325
H -2.5039 -3.3749 -0.8557
C 2.0830 1.4867 2.2016
H -0.7713 2.8589 2.6235
C -0.5419 -1.6331 -3.0031
F -2.2455 -3.1935 -3.4153
C 0.0202 -1.0831 -0.7079
C 0.8796 1.8345 1.7275
C 0.8286 -0.2962 0.2813
H 1.7996 -0.0457 -0.1494
H 0.8069 3.6306 2.8820
C 0.2186 -0.9254 -2.0787
C -1.5087 -2.5012 -2.5319
H 0.9806 -0.2429 -2.4314
C -0.9690 -1.9663 -0.2746
H -0.0208 3.7313 1.3138
H -1.1378 -2.0978 0.7862
H 1.0315 -0.9065 1.1634
C -1.7404 -2.6842 -1.1808
H 2.5912 0.5850 1.8943
C 0.1897 3.0902 2.1677
H -1.3731 0.7466 -0.3402
C 0.1613 0.9932 0.7396
H 2.5909 2.1125 2.9219
H -0.3912 -1.5222 -4.0663